Computed proton affinities (gas phase, 298.15 K, ±2 kJ/mol)

C=CCC(=O)Nc1cccc(CN)c1

| ion formed | atom | proton affinity (kJ/mol) |
| --- | --- | --- |
| C=CCC(=O)Nc1cccc(C[NH3+])c1 | N | 944 |
| C=CCC(=[OH+])Nc1cccc(CN)c1 | O | 911 |

CN(C)c1cccc(NC(=O)CC(C)(C)C)c1

| ion formed | atom | proton affinity (kJ/mol) |
| --- | --- | --- |
| C[NH+](C)c1cccc(NC(=O)CC(C)(C)C)c1 | N | 962 |
| CN(C)c1cccc(NC(=[OH+])CC(C)(C)C)c1 | O | 922 |

CC(C)C1CCN(O)C1

| ion formed | atom | proton affinity (kJ/mol) |
| --- | --- | --- |
| CC(C)C1CC[NH+](O)C1 | N | 921 |
| CC(C)C1CCN([OH2+])C1 | O | 788 |